Bond strengths of C=CC(N)C(=O)OCC1CC1, calculated (isolated molecules, 298.15 K, some bonds left out, machine-learned potential, ±0.5 kcal/mol)

bond,radicals formed,bond dissociation enthalpy (kcal/mol)
C-H,[CH]=CC(N)C(=O)OCC1CC1 + hydrogen atom ([H]),111.8
C-H,C=[C]C(N)C(=O)OCC1CC1 + hydrogen atom ([H]),109.8
C-H,C=CC(N)C(=O)OCC1[CH]C1 + hydrogen atom ([H]),109.0
C-H,C=CC(N)C(=O)OC[C]1CC1 + hydrogen atom ([H]),108.0
N-H,C=CC([NH])C(=O)OCC1CC1 + hydrogen atom ([H]),102.0
C-C,[CH2]OC(=O)C(N)C=C + [CH]1CC1,99.9
C-O,C=CC(N)[C]=O + [O]CC1CC1,99.4
C-H,C=CC(N)C(=O)O[CH]C1CC1 + hydrogen atom ([H]),97.3
C-C,vinyl radical ([CH]=C) + N[CH]C(=O)OCC1CC1,81.2
C-C,C=C[CH]N + O=[C]OCC1CC1,70.7
C-H,C=C[C](N)C(=O)OCC1CC1 + hydrogen atom ([H]),70.1
C-N,C=C[CH]C(=O)OCC1CC1 + amino radical ([NH2]),67.9